Bonds broken and formed, calculated (isolated molecules, 298.15 K, bond dissociation enthalpies in kcal/mol, ±0.6 kcal/mol)

CCNC(=O)c1cccc(C(N)=O)c1 + C -> CCNC(C)=O + NC(=O)c1ccccc1; broken C-C in CCNC(=O)c1cccc(C(N)=O)c1 101.8, C-H in C 104.7; formed C-C in CCNC(C)=O 88.1, C-H in NC(=O)c1ccccc1 112.9; ΔH 206.5 - 201.0 = 5.5 kcal/mol

c1n[nH]c2c1NCCC2 + ClCl -> Cl + ClC1CCNc2cn[nH]c21; broken H-C in c1n[nH]c2c1NCCC2 84.7, Cl-Cl in ClCl 57.8; formed H-Cl in Cl 103.0, C-Cl in ClC1CCNc2cn[nH]c21 70.6; ΔH 142.5 - 173.6 = -31.1 kcal/mol